## Calculated deprotonation enthalpies (gas phase, 298.15 K, ±0.5 kcal/mol)

### O=[N+]([O-])CNS(=O)(=O)CO

ion formed,atom,deprotonation enthalpy (kcal/mol)
O=[N+]([O-])C[N-]S(=O)(=O)CO,N,326.6
O=[N+]([O-])[CH-]NS(=O)(=O)CO,C,327.2
O=[N+]([O-])CNS(=O)(=O)C[O-],O,340.7
O=[N+]([O-])CNS(=O)(=O)[CH-]O,C,361.5

### O=[N+]([O-])CNS(=O)(=O)Cc1ccccc1

ion formed,atom,deprotonation enthalpy (kcal/mol)
O=[N+]([O-])C[N-]S(=O)(=O)Cc1ccccc1,N,328.0
O=[N+]([O-])[CH-]NS(=O)(=O)Cc1ccccc1,C,336.4
O=[N+]([O-])CNS(=O)(=O)[CH-]c1ccccc1,C,346.2

### O=[N+]([O-])CS(=O)(=O)NCBr

ion formed,atom,deprotonation enthalpy (kcal/mol)
O=[N+]([O-])[CH-]S(=O)(=O)NCBr,C,325.3

### O=[N+]([O-])CS(=O)(=O)NCC(F)(F)F

ion formed,atom,deprotonation enthalpy (kcal/mol)
O=[N+]([O-])[CH-]S(=O)(=O)NCC(F)(F)F,C,322.0
O=[N+]([O-])CS(=O)(=O)[N-]CC(F)(F)F,N,323.3

### O=[N+]([O-])CS(=O)(=O)NCCl

ion formed,atom,deprotonation enthalpy (kcal/mol)
O=[N+]([O-])CS(=O)(=O)[N-]CCl,N,321.8
O=[N+]([O-])[CH-]S(=O)(=O)NCCl,C,326.0

### O=[N+]([O-])CS(=O)(=O)NCO

ion formed,atom,deprotonation enthalpy (kcal/mol)
O=[N+]([O-])[CH-]S(=O)(=O)NCO,C,325.9
O=[N+]([O-])CS(=O)(=O)[N-]CO,N,326.9
O=[N+]([O-])CS(=O)(=O)NC[O-],O,338.7

### O=[N+]([O-])CS(=O)(=O)NCS

ion formed,atom,deprotonation enthalpy (kcal/mol)
O=[N+]([O-])[CH-]S(=O)(=O)NCS,C,324.7
O=[N+]([O-])CS(=O)(=O)NC[S-],S,325.2
O=[N+]([O-])CS(=O)(=O)[N-]CS,N,325.7

### O=[N+]([O-])CS(=O)(=O)NCc1ccccc1

ion formed,atom,deprotonation enthalpy (kcal/mol)
O=[N+]([O-])[CH-]S(=O)(=O)NCc1ccccc1,C,328.1
O=[N+]([O-])CS(=O)(=O)[N-]Cc1ccccc1,N,331.7